Calculated conformers (isolated molecules, atoms numbered as in the SMILES, hydrogens last, ±0.4 kJ/mol):

**C#CCSC(=O)CCC**

conformer: shape | energy above the lowest (kJ/mol)
1: C2-C3-S4-C5 -180°; C3-S4-C5-O6 -2°; S4-C5-C7-C8 137°; C5-C7-C8-C9 -67° | 0.0
2: C2-C3-S4-C5 -89°; C3-S4-C5-O6 -4°; S4-C5-C7-C8 143°; C5-C7-C8-C9 -67° | 0.1
3: C2-C3-S4-C5 174°; C3-S4-C5-O6 1°; S4-C5-C7-C8 109°; C5-C7-C8-C9 179° | 1.1
4: C2-C3-S4-C5 179°; C3-S4-C5-O6 0°; S4-C5-C7-C8 -180°; C5-C7-C8-C9 180° | 1.9

**C#CCSC(=O)CCOC**

1: C2-C3-S4-C5 -177°; C3-S4-C5-O6 -1°; S4-C5-C7-C8 136°; C5-C7-C8-O9 -68°; C7-C8-O9-C10 174° | 0.0
2: C2-C3-S4-C5 -176°; C3-S4-C5-O6 0°; S4-C5-C7-C8 -131°; C5-C7-C8-O9 66°; C7-C8-O9-C10 -176° | 0.1
3: C2-C3-S4-C5 177°; C3-S4-C5-O6 -2°; S4-C5-C7-C8 146°; C5-C7-C8-O9 179°; C7-C8-O9-C10 -179° | 2.7
4: C2-C3-S4-C5 -180°; C3-S4-C5-O6 1°; S4-C5-C7-C8 -177°; C5-C7-C8-O9 -179°; C7-C8-O9-C10 -180° | 2.9
5: C2-C3-S4-C5 -179°; C3-S4-C5-O6 0°; S4-C5-C7-C8 48°; C5-C7-C8-O9 62°; C7-C8-O9-C10 -175° | 3.7

**C#CCSC(=O)CS(C)(=O)=O**

1: C2-C3-S4-C5 177°; C3-S4-C5-O6 -1°; S4-C5-C7-S8 -111°; C5-C7-S8-C9 -68° | 0.0
2: C2-C3-S4-C5 -82°; C3-S4-C5-O6 -1°; S4-C5-C7-S8 112°; C5-C7-S8-C9 69° | 0.1
3: C2-C3-S4-C5 147°; C3-S4-C5-O6 -2°; S4-C5-C7-S8 -111°; C5-C7-S8-C9 -69° | 1.0
4: C2-C3-S4-C5 81°; C3-S4-C5-O6 3°; S4-C5-C7-S8 106°; C5-C7-S8-C9 65° | 1.1
5: C2-C3-S4-C5 178°; C3-S4-C5-O6 4°; S4-C5-C7-S8 88°; C5-C7-S8-C9 -80° | 9.7

**C#CCSC(=O)C[S@@](C)=O**

1: C2-C3-S4-C5 178°; C3-S4-C5-O6 1°; S4-C5-C7-S8 102°; C5-C7-S8-C9 77° | 0.0
2: C2-C3-S4-C5 -179°; C3-S4-C5-O6 1°; S4-C5-C7-S8 109°; C5-C7-S8-C9 79° | 0.0
3: C2-C3-S4-C5 175°; C3-S4-C5-O6 -2°; S4-C5-C7-S8 -101°; C5-C7-S8-C9 -67° | 0.7
4: C2-C3-S4-C5 86°; C3-S4-C5-O6 2°; S4-C5-C7-S8 -97°; C5-C7-S8-C9 -62° | 0.7
5: C2-C3-S4-C5 -83°; C3-S4-C5-O6 -2°; S4-C5-C7-S8 118°; C5-C7-S8-C9 -179° | 5.2

**C#CCSC(=O)Cc1ccc(Cl)cc1**

1: C2-C3-S4-C5 180°; C3-S4-C5-O6 3°; S4-C5-C7-C8 96°; C5-C7-C8-C9 71° | 0.0
2: C2-C3-S4-C5 -180°; C3-S4-C5-O6 3°; S4-C5-C7-C8 99°; C5-C7-C8-C9 -100° | 0.1
3: C2-C3-S4-C5 178°; C3-S4-C5-O6 2°; S4-C5-C7-C8 94°; C5-C7-C8-C9 74° | 0.1
4: C2-C3-S4-C5 -88°; C3-S4-C5-O6 0°; S4-C5-C7-C8 104°; C5-C7-C8-C9 73° | 0.6
5: C2-C3-S4-C5 180°; C3-S4-C5-O6 0°; S4-C5-C7-C8 -179°; C5-C7-C8-C9 -90° | 4.9

**C#CCSC(C)=O**

1: C2-C3-S4-C5 -87°; C3-S4-C5-C6 176° | 0.0
2: C2-C3-S4-C5 -179°; C3-S4-C5-C6 180° | 0.5